**Calculated effects of one substituent (isolated molecules, 298.15 K, ±1.9 kJ/mol)**

**Bond dissociation enthalpy**

substituent: molecule; product; bond dissociation enthalpy (kJ/mol)
isopropenyl: C=C(C)C(N)CC(=O)OC; C=C(C)[C](N)CC(=O)OC + [H]; 332.0
fluoromethyl: COC(=O)CC(N)CF; COC(=O)C[C](N)CF + [H]; 382.4
H: COC(=O)CCN; COC(=O)C[CH]N + [H]; 385.7
methoxymethyl: COCC(N)CC(=O)OC; COC[C](N)CC(=O)OC + [H]; 388.7
hydroxy: COC(=O)CC(N)O; COC(=O)C[C](N)O + [H]; 393.4

methylsulfonyl: CS(=O)(=O)CCCCC=O; CS(=O)(=O)C[CH]CCC=O + [H]; 405.0
formyl: O=CCCCCC=O; O=CC[CH]CCC=O + [H]; 409.6
dimethylamino: CN(C)CCCCC=O; CN(C)C[CH]CCC=O + [H]; 412.2
hydroxy: O=CCCCCO; O=CCC[CH]CO + [H]; 413.2
methoxy: COCCCCC=O; COC[CH]CCC=O + [H]; 418.8

**Deprotonation enthalpy**

substituent: molecule; product; deprotonation enthalpy (kJ/mol)
nitro: O=[N+]([O-])CC#CCCl; O=[N+]([O-])[CH-]C#CCCl; 1394.1
formyl: O=CCC#CCCl; O=C[CH-]C#CCCl; 1426.7
methylsulfonyl: CS(=O)(=O)CC#CCCl; CS(=O)(=O)[CH-]C#CCCl; 1430.4
carboxy: O=C(O)CC#CCCl; O=C(O)[CH-]C#CCCl; 1432.1
methoxycarbonyl: COC(=O)CC#CCCl; COC(=O)[CH-]C#CCCl; 1443.0